Reaction energies, calculated (gas phase, 298.15 K, ±0.6 to 1.3 kcal/mol):

reaction: type | reaction enthalpy (kcal/mol) | ΔG (kcal/mol)
- N#CC(=Nc1cnnc(C(N)(O)c2ncccn2)n1)c1nnsn1 + ClCl -> N#CC(=Nc1nc(C(N)(O)c2ncccn2)nnc1Cl)c1nnsn1 + Cl: chlorination of the aromatic ring | -27.2 | -26.5
- N#CC(=Nc1cnnc(C(N)(O)c2ncccn2)n1)c1nnsn1 + O -> NC(=O)C(=Nc1cnnc(C(N)(O)c2ncccn2)n1)c1nnsn1: addition of water to the C≡N bond | -25.2 | -13.3
- N#CC(=Nc1cnnc(C(N)(O)c2ncccn2)n1)c1nnsn1 + C -> Cc1nncc(N=C(C#N)c2nnsn2)n1 + NC(O)c1ncccn1: exchange of groups with methane | 4.3 | 0.0
- N#CC(=Nc1cnnc(C(N)(O)c2ncccn2)n1)c1nnsn1 + [H][H] -> N#CC(Nc1cnnc(C(N)(O)c2ncccn2)n1)c1nnsn1: hydrogenation of the C=N bond | -33.1 | -23.9
- N#CC(=Nc1cnnc(C(N)(O)c2ncccn2)n1)c1nnsn1 + O[N+](=O)[O-] -> N#CC(=Nc1cnnc(C(N)(O)c2nccc([N+](=O)[O-])n2)n1)c1nnsn1 + O: nitration of the aromatic ring with nitric acid | -25.8 | -23.3
- N#CC(=Nc1cnnc(C(N)(O)c2ncccn2)n1)c1nnsn1 + ClCl -> N#CC(=Nc1cnnc(C(N)(O)c2nccc(Cl)n2)n1)c1nnsn1 + Cl: chlorination of the aromatic ring | -30.1 | -29.2
- N#CC(=Nc1cnnc(C(N)(O)c2ncccn2)n1)c1nnsn1 + O[N+](=O)[O-] -> N#CC(=Nc1cnnc(C(N)(O)c2ncc([N+](=O)[O-])cn2)n1)c1nnsn1 + O: nitration of the aromatic ring with nitric acid | -25.9 | -24.2
- N#CC(=O)C1CNC2CCCC2(C(F)F)C1 + CO -> COC(O)(C#N)C1CNC2CCCC2(C(F)F)C1: addition of methanol to the carbonyl group | -9.4 | 3.7
- N#CC(=O)C1CNC2CCCC2(C(F)F)C1 + C#N -> N#CC(O)(C#N)C1CNC2CCCC2(C(F)F)C1: addition of hydrogen cyanide to the carbonyl group | -8.3 | 3.2
- N#CC(=O)C1CNC2CCCC2(C(F)F)C1 + CN -> CN=C(C#N)C1CNC2CCCC2(C(F)F)C1 + O: imine formation with methylamine | -6.4 | -5.1
- N#CC(=O)C1CNC2CCCC2(C(F)F)C1 + NO -> N#CC(=NO)C1CNC2CCCC2(C(F)F)C1 + O: oxime formation | -12.8 | -11.1
- N#CC(=O)C1CNC2CCCC2(C(F)F)C1 + ClCl -> N#CC(=O)C1CNC2CCCC2(C(F)F)C1Cl + Cl: chlorination of a saturated carbon | -27.5 | -26.1
- N#CC(=O)C1CNC2CCCC2(C(F)F)C1 + O -> N#CC(O)(O)C1CNC2CCCC2(C(F)F)C1: hydration of the carbonyl group | -7.9 | 5.0
- N#CC(=O)C1CNC2CCCC2(C(F)F)C1 + O -> NC(=O)C(=O)C1CNC2CCCC2(C(F)F)C1: addition of water to the C≡N bond | -24.0 | -12.2
- N#CC(=O)C1CNC2CCCC2(C(F)F)C1 + C -> C#N + CC(=O)C1CNC2CCCC2(C(F)F)C1: exchange of groups with methane | 1.1 | 0.7
- N#CC(=O)c1nnsn1 + [H][H] -> N#CC(O)c1nnsn1: hydrogenation of the C=O bond | -23.1 | -14.3
- N#CC(=O)c1nnsn1 + C -> CC#N + O=Cc1nnsn1: exchange of groups with methane | -5.3 | -6.4
- N#CC(=O)c1nnsn1 + C#N -> N#CC(O)(C#N)c1nnsn1: addition of hydrogen cyanide to the carbonyl group | -7.3 | 3.9
- N#CC(=O)c1nnsn1 + O -> NC(=O)C(=O)c1nnsn1: addition of water to the C≡N bond | -23.9 | -12.6
- N#CC(=O)c1nnsn1 + CO -> COC(O)(C#N)c1nnsn1: addition of methanol to the carbonyl group | -13.9 | -0.9
- N#CC(=O)c1nnsn1 + O -> N#CC(O)(O)c1nnsn1: hydration of the carbonyl group | -8.2 | 3.4
- N#CC(=O)c1nnsn1 + NO -> N#CC(=NO)c1nnsn1 + O: oxime formation | -17.3 | -15.5
- N#CC(C#N)c1ccccc1CC(O)NO + O -> N#CC(C(N)=O)c1ccccc1CC(O)NO: addition of water to the C≡N bond | -24.2 | -13.6
- N#CC(C#N)c1ccccc1CC(O)NO + O[N+](=O)[O-] -> N#CC(C#N)c1cc([N+](=O)[O-])ccc1CC(O)NO + O: nitration of the aromatic ring with nitric acid | -27.0 | -26.5
- N#CC(C#N)c1ccccc1CC(O)NO -> N#CC(C#N)c1ccccc1CC(=O)NO + [H][H]: loss of hydrogen from the alcohol | 5.8 | -3.7
- N#CC(C#N)c1ccccc1CC(O)NO + ClCl -> N#CC(C#N)c1ccccc1C(Cl)C(O)NO + Cl: chlorination of a saturated carbon | -26.0 | -26.0
- N#CC(C#N)c1ccccc1CC(O)NO + ClCl -> N#CC(C#N)c1cc(Cl)ccc1CC(O)NO + Cl: chlorination of the aromatic ring | -29.3 | -29.5
- N#CC(C#N)c1ccccc1CC(O)NO + O[N+](=O)[O-] -> N#CC(C#N)c1ccc([N+](=O)[O-])cc1CC(O)NO + O: nitration of the aromatic ring with nitric acid | -30.7 | -30.0
- N#CC(C#N)c1ccccc1CC(O)NO + ClCl -> N#CC(Cl)(C#N)c1ccccc1CC(O)NO + Cl: chlorination of a saturated carbon | -17.4 | -17.5
- N#CC(C#N)c1ccccc1CC(O)NO + C -> CCc1ccccc1C(C#N)C#N + OCNO: exchange of groups with methane | 7.9 | 4.4
- N#CC(C=NO)=C(OC(=O)c1ccccc1)c1nnn[nH]1 + ClCl -> N#CC(C=NO)=C(OC(=O)c1ccc(Cl)cc1)c1nnn[nH]1 + Cl: chlorination of the aromatic ring | -28.8 | -28.1
- N#CC(C=NO)=C(OC(=O)c1ccccc1)c1nnn[nH]1 + Br -> N#CC(C=NO)C(Br)(OC(=O)c1ccccc1)c1nnn[nH]1: addition of hydrogen bromide to the C=C bond | -7.4 | 4.1
- N#CC(C=NO)=C(OC(=O)c1ccccc1)c1nnn[nH]1 + C=CC=C -> N#CC1(C=NO)CC=CCC1(OC(=O)c1ccccc1)c1nnn[nH]1: Diels-Alder reaction with 1,3-butadiene | -38.7 | -22.7
- N#CC(C=NO)=C(OC(=O)c1ccccc1)c1nnn[nH]1 + C -> CC#N + O=C(OC(=CC=NO)c1nnn[nH]1)c1ccccc1: exchange of groups with methane | -2.0 | -3.5
- N#CC(C=NO)=C(OC(=O)c1ccccc1)c1nnn[nH]1 + Cl -> N#CC(Cl)(C=NO)C(OC(=O)c1ccccc1)c1nnn[nH]1: addition of hydrogen chloride to the C=C bond | -3.3 | 7.8
- N#CC(C=NO)=C(OC(=O)c1ccccc1)c1nnn[nH]1 + O[N+](=O)[O-] -> N#CC(C=NO)=C(OC(=O)c1ccc([N+](=O)[O-])cc1)c1nnn[nH]1 + O: nitration of the aromatic ring with nitric acid | -29.1 | -27.3
- N#CC(C=NO)=C(OC(=O)c1ccccc1)c1nnn[nH]1 + O -> N#CC(C=NO)=C(O)c1nnn[nH]1 + O=C(O)c1ccccc1: hydrolysis of the C(=O)-O bond | -9.8 | -11.6
- N#CC(C=NO)=C(OC(=O)c1ccccc1)c1nnn[nH]1 + C -> Cc1nnn[nH]1 + N#CC(C=NO)=COC(=O)c1ccccc1: exchange of groups with methane | 0.3 | -3.3
- N#CC(CCO)C(C=O)(c1csnn1)c1ncon1 -> C=CC(C#N)C(C=O)(c1csnn1)c1ncon1 + O: loss of water | 9.5 | -1.6
- N#CC(CCO)C(C=O)(c1csnn1)c1ncon1 + OO -> N#CC(CCO)C(C(=O)O)(c1csnn1)c1ncon1 + O: oxidation of the C(=O)-H group with hydrogen peroxide | -84.9 | -81.7
- N#CC(CCO)C(C=O)(c1csnn1)c1ncon1 + O -> NC(=O)C(CCO)C(C=O)(c1csnn1)c1ncon1: addition of water to the C≡N bond | -17.2 | -3.9
- N#CC(CCO)C(C=O)(c1csnn1)c1ncon1 + CN -> CN=CC(c1csnn1)(c1ncon1)C(C#N)CCO + O: imine formation with methylamine | -5.4 | -3.6
- N#CC(CCO)C(C=O)(c1csnn1)c1ncon1 + ClCl -> N#CC(CC(O)Cl)C(C=O)(c1csnn1)c1ncon1 + Cl: chlorination of a saturated carbon | -30.5 | -29.4
- N#CC(CCO)C(C=O)(c1csnn1)c1ncon1 + CO -> COC(O)C(c1csnn1)(c1ncon1)C(C#N)CCO: addition of methanol to the carbonyl group | -13.3 | 0.4
- N#CC(CCO)C(C=O)(c1csnn1)c1ncon1 + O[N+](=O)[O-] -> N#CC(CCO)C(C=O)(c1csnn1)c1noc([N+](=O)[O-])n1 + O: nitration of the aromatic ring with nitric acid | -12.5 | -10.8
- N#CC(CCO)C(C=O)(c1csnn1)c1ncon1 + ClCl -> N#CC(CCO)C(C=O)(c1ncon1)c1nnsc1Cl + Cl: chlorination of the aromatic ring | -20.5 | -19.3
- N#CC(F)(F)C1COC1 + ClCl -> N#CC(F)(F)C1(Cl)COC1 + Cl: chlorination of a saturated carbon | -26.5 | -25.4
- N#CC(F)(F)C1COC1 + C -> CC#N + FC(F)C1COC1: exchange of groups with methane | -7.1 | -8.2
- N#CC(F)(F)C1COC1 + ClCl -> N#CC(F)(F)C1COC1Cl + Cl: chlorination of a saturated carbon | -32.0 | -31.3
- N#CC(F)(F)C1COC1 + O -> NC(=O)C(F)(F)C1COC1: addition of water to the C≡N bond | -25.6 | -14.1
- N#CC(F)(F)C1COC1 + C -> C#N + CC(F)(F)C1COC1: exchange of groups with methane | -5.9 | -6.0
- N#CC(F)(F)c1ccnc(CCO)c1 + ClCl -> N#CC(F)(F)c1ccnc(CCO)c1Cl + Cl: chlorination of the aromatic ring | -25.9 | -25.0
- N#CC(F)(F)c1ccnc(CCO)c1 -> N#CC(F)(F)c1ccnc(CC=O)c1 + [H][H]: loss of hydrogen from the alcohol | 20.1 | 10.6
- N#CC(F)(F)c1ccnc(CCO)c1 -> C=Cc1cc(C(F)(F)C#N)ccn1 + O: loss of water | 8.7 | -3.0
- N#CC(F)(F)c1ccnc(CCO)c1 + O -> NC(=O)C(F)(F)c1ccnc(CCO)c1: addition of water to the C≡N bond | -26.3 | -14.8
- N#CC(F)(F)c1ccnc(CCO)c1 + ClCl -> N#CC(F)(F)c1ccnc(CC(O)Cl)c1 + Cl: chlorination of a saturated carbon | -35.1 | -34.1
- N#CC(F)(F)c1ccnc(CCO)c1 + ClCl -> N#CC(F)(F)c1ccnc(C(Cl)CO)c1 + Cl: chlorination of a saturated carbon | -28.2 | -27.4
- N#CC(F)(F)c1ccnc(CCO)c1 + O[N+](=O)[O-] -> N#CC(F)(F)c1cc(CCO)ncc1[N+](=O)[O-] + O: nitration of the aromatic ring with nitric acid | -20.8 | -19.0
- N#CC(F)(F)c1ccnc(CCO)c1 + ClCl -> N#CC(F)(F)c1cc(CCO)ncc1Cl + Cl: chlorination of the aromatic ring | -25.5 | -24.8
- N#CC(N)(B(O)O)c1cncnc1 + O -> NC(=O)C(N)(B(O)O)c1cncnc1: addition of water to the C≡N bond | -16.6 | -5.0
- N#CC(N)(B(O)O)c1cncnc1 + ClCl -> N#CC(N)(B(O)O)c1cncnc1Cl + Cl: chlorination of the aromatic ring | -28.4 | -27.6
- N#CC(N)(B(O)O)c1cncnc1 + O[N+](=O)[O-] -> N#CC(N)(B(O)O)c1cnc([N+](=O)[O-])nc1 + O: nitration of the aromatic ring with nitric acid | -22.0 | -20.7
- N#CC(N)(B(O)O)c1cncnc1 + ClCl -> N#CC(N)(B(O)O)c1cnc(Cl)nc1 + Cl: chlorination of the aromatic ring | -27.7 | -27.1
- N#CC(N)(B(O)O)c1cncnc1 + C -> Cc1cncnc1 + N#CC(N)B(O)O: exchange of groups with methane | 1.6 | -1.7
- N#CC(N)(B(O)O)c1cncnc1 + C -> C#N + CC(N)(B(O)O)c1cncnc1: exchange of groups with methane | 9.2 | 9.1
- N#CC(N)(B(O)O)c1cncnc1 + O[N+](=O)[O-] -> N#CC(N)(B(O)O)c1cncnc1[N+](=O)[O-] + O: nitration of the aromatic ring with nitric acid | -25.0 | -22.6
- N#CC(O)(NB(O)O)c1cccc(C(Cl)CO)c1 + O[N+](=O)[O-] -> N#CC(O)(NB(O)O)c1cc(C(Cl)CO)ccc1[N+](=O)[O-] + O: nitration of the aromatic ring with nitric acid | -22.7 | -20.7
- N#CC(O)(NB(O)O)c1cccc(C(Cl)CO)c1 + C -> CC(Cl)c1cccc(C(O)(C#N)NB(O)O)c1 + CO: exchange of groups with methane | 9.7 | 6.9
- N#CC(O)(NB(O)O)c1cccc(C(Cl)CO)c1 -> N#CC(O)(NB(O)O)c1cccc(C=CO)c1 + Cl: loss of hydrogen chloride | 9.7 | -1.9
- N#CC(O)(NB(O)O)c1cccc(C(Cl)CO)c1 + O -> N#CC(O)(NB(O)O)c1cccc(C(O)CO)c1 + Cl: exchange of chlorine for hydroxyl | 6.5 | 6.5
- N#CC(O)(NB(O)O)c1cccc(C(Cl)CO)c1 -> C=C(Cl)c1cccc(C(O)(C#N)NB(O)O)c1 + O: loss of water | 8.6 | -2.7
- N#CC(O)(NB(O)O)c1cccc(C(Cl)CO)c1 + ClCl -> N#CC(O)(NB(O)O)c1cccc(C(Cl)CO)c1Cl + Cl: chlorination of the aromatic ring | -25.5 | -24.2
- N#CC(O)(NB(O)O)c1cccc(C(Cl)CO)c1 + O[N+](=O)[O-] -> N#CC(O)(NB(O)O)c1cccc(C(Cl)CO)c1[N+](=O)[O-] + O: nitration of the aromatic ring with nitric acid | -21.1 | -19.1
- N#CC(O)(NB(O)O)c1cccc(C(Cl)CO)c1 + ClCl -> N#CC(O)(NB(O)O)c1cccc(C(Cl)C(O)Cl)c1 + Cl: chlorination of a saturated carbon | -32.5 | -31.3